A distorted molecule: calculated positions (Å) and forces (meV/Å, ±9); atoms in the order of the SMILES, hydrogens last

N=C(CC(N)=O)OCCl

Energy above the relaxed shape: 10118 meV

16
positions, forces
N -1.003 -0.228 -1.500 4157 1438 4531
C -0.629 -0.314 -0.134 3424 6177 -10789
C 0.452 0.770 0.404 -12247 -8092 9730
C 1.282 1.544 -0.180 -1399 6747 -12474
N 2.333 1.738 0.424 5383 9028 -6889
O 0.971 2.167 -1.368 1557 -2843 4839
O -1.076 -1.032 0.735 -4709 -5569 1975
C -2.037 -2.182 -0.037 15869 -7291 30768
Cl -0.799 -3.578 -0.286 -1487 1609 59
H -0.178 0.540 -1.850 -3022 -2189 806
H 0.678 0.320 1.504 639 807 -2536
H -0.476 1.364 0.871 1896 -82 -1087
H 3.106 2.134 -0.165 -1253 18 968
H 2.631 1.228 1.039 3540 -7027 8674
H -2.388 -2.062 -0.706 -13437 6207 -26750
H -2.669 -2.555 0.860 1089 1062 -1825